**Calculated enthalpies of homolysis of CC(=O)c1ccc(N(C)C)nn1 (gas phase, 298.15 K, ±0.5 kcal/mol)**

| bond | radicals formed | enthalpy of homolysis (kcal/mol) |
| --- | --- | --- |
| C-H | CC(=O)c1[c]cc(N(C)C)nn1 + [H] | 113.3 |
| C-H | CC(=O)c1c[c]c(N(C)C)nn1 + [H] | 109.1 |
| C-N | CC(=O)c1cc[c]nn1 + C[N]C | 99.4 |
| C-C | C[C]=O + CN(C)c1cc[c]nn1 | 97.7 |
| C-H | [CH2]C(=O)c1ccc(N(C)C)nn1 + [H] | 95.7 |
| C-H | [CH2]N(C)c1ccc(C(C)=O)nn1 + [H] | 90.7 |
| C-C | [CH3] + CN(C)c1ccc([C]=O)nn1 | 88.6 |
| C-N | C[N]c1ccc(C(C)=O)nn1 + [CH3] | 76.8 |